## Conformers of CP(C)[C@H]1[C@@H](C(N)=O)NCC[C@H]1S(=O)(=O)c1nnsn1 (calculated, isolated molecules, atoms numbered as in the SMILES, hydrogens last, ±0.004 eV)

conformer	shape	ΔE (eV)
1	C1-P2-C4-C5 22°; C4-C5-C6-N7 -40°; C5-C6-N7-H29 -169°; C11-C12-S13-O14 171°; C12-S13-C16-N17 -63°; P2 on C4 axial; C6 on C5 equatorial; S13 on C12 equatorial	0.000
2	C1-P2-C4-C5 15°; C4-C5-C6-N7 138°; C5-C6-N7-H29 -31°; C11-C12-S13-O14 170°; C12-S13-C16-N17 115°; P2 on C4 axial; C6 on C5 equatorial; S13 on C12 equatorial	0.072
3	C1-P2-C4-C5 51°; C4-C5-C6-N7 -43°; C5-C6-N7-H29 174°; C11-C12-S13-O14 -61°; C12-S13-C16-N17 55°; P2 on C4 equatorial; C6 on C5 axial; S13 on C12 axial	0.076
4	C1-P2-C4-C5 155°; C4-C5-C6-N7 118°; C5-C6-N7-H29 -169°; C11-C12-S13-O14 -69°; C12-S13-C16-N17 -146°; P2 on C4 axial; C6 on C5 equatorial; S13 on C12 equatorial	0.097
5	C1-P2-C4-C5 63°; C4-C5-C6-N7 114°; C5-C6-N7-H29 -169°; C11-C12-S13-O14 -74°; C12-S13-C16-N17 72°; hydrogen bond N7-H···O15 2.16 Å	0.133